# Conformers, computed (gas phase, atoms numbered as in the SMILES, hydrogens last, ±0.1 kcal/mol)

## FC(F)[C@@H]1CCC[C@@H]2CCC[C@H]21

conformer: shape | energy above the lowest (kcal/mol)
1: F1-C2-C4-C5 60°; C2 on C4 equatorial; C9 on C8 equatorial; C11 on C12 equatorial | 0.00
2: F1-C2-C4-C5 56° | 5.72

## FC(F)[C@@H]1CCC[C@H]2CCC[C@@H]21

1: F1-C2-C4-C5 -166°; C2 on C4 axial; C9 on C8 equatorial; C11 on C12 equatorial | 0.00
2: F1-C2-C4-C5 -166°; C2 on C4 axial; C9 on C8 equatorial; C11 on C12 equatorial | 0.85
3: F1-C2-C4-C5 -57° | 4.11
4: F1-C2-C4-C5 71° | 4.92

## FC(F)[C@@H]1CCC[C@H]2CCC[C@H]21

1: F1-C2-C4-C5 58°; C2 on C4 equatorial; C9 on C8 axial; C11 on C12 equatorial | 0.00
2: F1-C2-C4-C5 -57°; C2 on C4 axial; C9 on C8 equatorial; C11 on C12 axial | 0.36
3: F1-C2-C4-C5 72°; C2 on C4 equatorial; C9 on C8 axial; C11 on C12 equatorial | 0.83
4: F1-C2-C4-C5 -62° | 2.30
5: F1-C2-C4-C5 61° | 3.34